# Geometry and vibrations, computed (isolated molecules, Å, at the energy minimum)

## N[C@H]1CCCCO[C@@H]1[C@@H](CF)CS, C9H18FNOS

Vibrational wavenumbers, cm⁻¹: 46, 64, 73, 105, 131, 146, 165, 173, 195, 225, 255, 259, 309, 326, 354, 385, 426, 456, 478, 537, 554, 665, 750, 795, 813, 839, 868, 890, 906, 929, 950, 963, 991, 1006, 1047, 1062, 1067, 1098, 1107, 1135, 1138, 1158, 1174, 1197, 1210, 1240, 1246, 1264, 1286, 1304, 1310, 1341, 1347, 1362, 1373, 1377, 1392, 1398, 1408, 1418, 1426, 1436, 1485, 1490, 1491, 1502, 1516, 1520, 1660, 2715, 2998, 3002, 3016, 3033, 3035, 3041, 3060, 3070, 3073, 3076, 3082, 3083, 3100, 3138, 3148, 3478, 3565
Zero-point energy: 169.7 kcal/mol
Entropy at 298.15 K (vibrations below 60 cm^-1 counted as 60): 500.4 J/(mol K)
Rotational constants (GHz): 0.827, 0.515, 0.405

31
C9H18FNOS
H -2.57 -2.65 0.09
C -0.76 1.24 0.22
C -1.97 -1.75 -0.06
H -0.02 -0.26 -1.13
H -0.61 1.44 1.29
C 2.13 1.22 1.10
H 1.55 2.11 1.32
H -0.60 2.35 -1.49
H -0.61 -2.64 1.36
O 0.15 -0.87 0.84
C -2.62 -0.55 0.62
S 2.21 -1.18 -2.24
H -2.85 1.58 0.40
H 2.05 0.50 1.91
C -2.20 0.79 0.01
H -3.71 -0.63 0.52
C 0.24 0.15 -0.15
H -1.95 -1.57 -1.14
H -1.08 3.21 -0.21
H 3.26 -2.00 -2.35
N -0.44 2.48 -0.49
F 3.47 1.61 1.02
C 1.70 0.61 -0.22
H 2.52 -1.35 0.15
C -0.56 -2.04 0.45
H 1.78 1.38 -0.98
H 0.01 -2.59 -0.30
H -2.40 -0.56 1.69
C 2.63 -0.55 -0.58
H -2.39 0.75 -1.07
H 3.65 -0.20 -0.58

## N[C@H]1CCCCS1, C5H11NS

Vibrational wavenumbers, cm⁻¹: 120, 204, 280, 310, 333, 356, 395, 449, 524, 663, 695, 821, 840, 880, 901, 941, 971, 1035, 1057, 1103, 1106, 1158, 1186, 1230, 1259, 1285, 1303, 1335, 1369, 1383, 1394, 1420, 1471, 1480, 1488, 1500, 1662, 3019, 3024, 3030, 3037, 3046, 3076, 3079, 3084, 3106, 3494, 3581
Zero-point energy: 100.8 kcal/mol
Entropy at 298.15 K (vibrations below 60 cm^-1 counted as 60): 348.3 J/(mol K)
Rotational constants (GHz): 3.153, 2.073, 1.361

18
C5H11NS
S 0.22 1.39 -1.12
H 0.63 -1.68 1.69
H 1.46 2.39 0.61
H 2.13 0.00 0.65
H -0.66 -0.77 -2.78
C 0.71 1.60 0.61
H -0.15 1.96 1.17
H 1.57 0.52 2.23
H -1.88 0.31 -2.69
C 0.21 -0.79 1.21
H 0.57 -1.52 -0.80
C 1.25 0.32 1.21
H -1.00 -1.98 -0.13
N -1.43 -0.45 -2.20
C -0.27 -1.17 -0.19
H -1.78 0.35 -0.33
C -0.94 -0.01 -0.92
H -0.65 -0.48 1.81

## N[C@H]1CCCCS[C@H]1C(=O)c1ccccc1, C13H17NOS

Vibrational wavenumbers, cm⁻¹: 25, 45, 82, 128, 141, 156, 178, 187, 238, 254, 304, 313, 322, 338, 373, 407, 436, 461, 463, 488, 533, 624, 662, 682, 689, 699, 738, 757, 798, 829, 844, 859, 886, 910, 944, 952, 970, 988, 996, 1013, 1018, 1035, 1052, 1065, 1090, 1105, 1122, 1161, 1168, 1174, 1178, 1200, 1224, 1230, 1252, 1274, 1298, 1330, 1335, 1348, 1357, 1366, 1387, 1397, 1404, 1415, 1469, 1482, 1488, 1501, 1503, 1530, 1628, 1647, 1651, 1717, 3025, 3030, 3031, 3039, 3063, 3071, 3082, 3090, 3094, 3116, 3183, 3193, 3203, 3212, 3215, 3495, 3582
Zero-point energy: 175.9 kcal/mol
Entropy at 298.15 K (vibrations below 60 cm^-1 counted as 60): 502.7 J/(mol K)
Rotational constants (GHz): 0.973, 0.298, 0.274

33
C13H17NOS
H -2.24 -2.17 -2.11
C 2.69 3.85 1.11
C -1.84 -0.49 -0.91
H 1.09 4.12 2.52
C -0.67 -3.35 0.71
H -1.02 0.26 -2.62
O 0.95 -0.12 -1.33
C 1.47 3.54 1.69
H -1.03 -3.85 1.61
H -2.64 0.17 -2.67
C -1.88 -2.95 -0.15
H 4.12 3.34 -0.41
C -1.58 -1.96 -1.27
N -1.86 0.40 -2.08
C 2.43 2.02 -0.43
H 0.89 -2.47 1.92
H 0.86 -1.88 0.26
H -2.84 -0.44 -0.47
H -1.41 1.10 0.43
H -0.06 -4.07 0.16
H -0.56 -2.07 -1.64
C 0.23 -2.18 1.10
S -0.66 -0.72 1.68
H -0.21 2.22 1.69
C -0.91 0.18 0.11
C 3.17 3.09 0.04
C 0.73 2.46 1.21
C 1.20 1.70 0.15
H -2.30 -3.87 -0.57
H 3.27 4.69 1.48
H -2.65 -2.53 0.50
H 2.79 1.42 -1.26
C 0.45 0.54 -0.43

## N[C@H]1CCCN(C(F)(F)C(F)F)C1, C7H12F4N2

Vibrational wavenumbers, cm⁻¹: 43, 71, 100, 147, 166, 214, 227, 242, 269, 307, 339, 360, 404, 429, 436, 469, 512, 565, 569, 612, 709, 783, 845, 855, 876, 927, 965, 978, 1009, 1053, 1074, 1088, 1132, 1147, 1157, 1161, 1173, 1191, 1201, 1259, 1280, 1307, 1323, 1351, 1367, 1389, 1392, 1397, 1415, 1426, 1438, 1453, 1488, 1496, 1500, 1516, 1659, 2969, 2981, 3009, 3046, 3049, 3096, 3100, 3119, 3120, 3153, 3490, 3579
Zero-point energy: 127.2 kcal/mol
Entropy at 298.15 K (vibrations below 60 cm^-1 counted as 60): 456.6 J/(mol K)
Rotational constants (GHz): 1.356, 0.524, 0.452

25
C7H12F4N2
C -1.52 0.02 2.80
C 1.17 -0.01 0.10
H -1.55 1.11 -1.40
H -1.33 0.07 3.87
H -1.97 -0.45 -2.10
H 0.12 0.53 -3.13
H -2.16 -0.43 0.37
F -2.35 -1.02 2.56
H 0.41 -1.02 -2.36
H 1.44 -1.07 -0.00
C -0.18 -0.15 2.07
F 0.68 0.69 2.70
C -1.23 0.08 -1.49
N 2.50 0.55 -1.93
C 0.14 0.02 -2.17
H 2.75 -0.42 -2.06
H 1.89 0.47 0.75
C 1.20 0.65 -1.28
H -0.97 -1.62 -0.18
N -0.17 0.12 0.70
H 0.97 1.71 -1.15
H 3.22 0.97 -1.35
F 0.26 -1.41 2.39
F -2.14 1.14 2.40
C -1.19 -0.55 -0.11